## Calculated reaction enthalpies from bond strengths (isolated molecules, 298.15 K, bond dissociation enthalpies in kJ/mol, ±2 kJ/mol)

O=C(O)CC(=O)C1CO1 + hydrogen peroxide, OO → O=C(O)CO + carboxyoxirane, O=C(O)C1CO1
Broken: C-C in O=C(O)CC(=O)C1CO1 334.3, O-O in hydrogen peroxide, OO 209.5
Formed: C-O in O=C(O)CO 379.1, C-O in carboxyoxirane, O=C(O)C1CO1 456.3
ΔH = 543.8 - 835.4 = -291.6 kJ/mol

Nc1ccc(Br)s1 + hydrogen peroxide, OO → hydroxylamine, NO + Oc1ccc(Br)s1
Broken: N-C in Nc1ccc(Br)s1 438.0, O-O in hydrogen peroxide, OO 209.5
Formed: N-O in hydroxylamine, NO 265.9, C-O in Oc1ccc(Br)s1 461.5
ΔH = 647.5 - 727.4 = -79.9 kJ/mol

CN(C)CCCCC#N + hydrogen chloride, Cl → CN(C)CCCl + CCC#N
Broken: C-C in CN(C)CCCCC#N 382.8, Cl-H in hydrogen chloride, Cl 431.1
Formed: C-Cl in CN(C)CCCl 351.2, C-H in CCC#N 430.4
ΔH = 813.9 - 781.6 = 32.3 kJ/mol

CCCC(=O)C=CCF + chloromethane, CCl → propane, CCC + O=C(C=CCF)CCl
Broken: C-C in CCCC(=O)C=CCF 347.2, C-Cl in chloromethane, CCl 349.7
Formed: C-C in propane, CCC 372.4, C-Cl in O=C(C=CCF)CCl 314.4
ΔH = 696.9 - 686.8 = 10.1 kJ/mol